## Calculated tautomers (isolated molecules, 298.15 K, ±0.014 to 0.03 eV)

| tautomer A | tautomer B | ΔH (A to B) (eV) | ΔG (A to B) (eV) |
| --- | --- | --- | --- |
| C=C(O)Oc1cccc(NCNC(C)=O)c1 | CC(=O)NCNc1cccc(OC(C)=O)c1 | -1.187 | -1.195 |
| C=C(O)Oc1cccc(NCN=C(C)O)c1 | CC(=O)NCNc1cccc(OC(C)=O)c1 | -1.694 | -1.744 |
| C=C(O)NCNc1cccc(OC(=C)O)c1 | CC(=O)NCNc1cccc(OC(C)=O)c1 | -2.275 | -2.314 |
| CC(=O)Oc1cccc(NCN=C(C)O)c1 | CC(=O)NCNc1cccc(OC(C)=O)c1 | -0.716 | -0.730 |
| CC=C1NC(C(C)(C)C)=CS1 | CCc1nc(C(C)(C)C)cs1 | -0.972 | -0.943 |
| O=[N+]([O-])C1CCC(=[N+]([O-])O)C1 | O=[N+]([O-])C1CCC([N+](=O)[O-])C1 | -0.473 | -0.467 |
| [O-][N+](O)=C1CCC(=[N+]([O-])O)C1 | O=[N+]([O-])C1CCC([N+](=O)[O-])C1 | -0.959 | -0.931 |
| N#CCC(=CO)c1ccncc1 | N#CCC(C=O)c1ccncc1 | -0.248 | -0.272 |
| N#CCC(C=O)=C1C=CNC=C1 | N#CCC(C=O)c1ccncc1 | -0.381 | -0.392 |
| O=C(C=CO)c1cccc(Br)c1 | O=CCC(=O)c1cccc(Br)c1 | 0.202 | 0.159 |
| O=CC=C(O)c1cccc(Br)c1 | O=CCC(=O)c1cccc(Br)c1 | 0.182 | 0.134 |
| NS(=O)(=O)C(O)=C1CCCCNC1 | NS(=O)(=O)C(=O)C1CCCCNC1 | -0.229 | -0.268 |
| C=CC(=O)CC(=O)CS(C)(=O)=O | C=CC(O)=CC(=O)CS(C)(=O)=O | -0.174 | -0.140 |
| C=CC(=O)C=C(O)CS(C)(=O)=O | C=CC(O)=CC(=O)CS(C)(=O)=O | -0.069 | -0.065 |
| C=CC(O)=CC(O)=CS(C)(=O)=O | C=CC(O)=CC(=O)CS(C)(=O)=O | -0.352 | -0.371 |
| C=CC(=O)CC(O)=CS(C)(=O)=O | C=CC(O)=CC(=O)CS(C)(=O)=O | -0.386 | -0.372 |
| COc1cc(CN)n[nH]1 | COc1cc(CN)[nH]n1 | -0.151 | -0.132 |
| CCN1CCC(=C(C)O)CC1 | CCN1CCC(C(C)=O)CC1 | -0.507 | -0.506 |
| C=C(O)C1CCN(CC)CC1 | CCN1CCC(C(C)=O)CC1 | -0.484 | -0.516 |
| CS(=O)(=O)c1nnn[nH]1 | CS(=O)(=O)c1nn[nH]n1 | 0.025 | 0.031 |
| CCN=C(O)CCl | CCNC(=O)CCl | -0.686 | -0.695 |
| CCNC(O)=CCl | CCNC(=O)CCl | -1.032 | -1.052 |
| COC(O)=C(O)C(F)(F)F | COC(=O)C(O)C(F)(F)F | -1.211 | -1.186 |
| COC(O)C(=O)C(F)(F)F | COC(=O)C(O)C(F)(F)F | -0.956 | -0.933 |